Computed positions (Å), molecules relaxed and distorted. Atoms in the order of the SMILES, hydrogens last

C=CC/C=C/c1cccc(CCl)c1:

3370 meV higher:
Positions:
C1 0.464 4.820 -0.899
C2 1.070 3.598 -0.779
C3 1.208 2.770 0.418
C4 0.535 1.636 0.317
C5 1.151 0.366 0.424
C6 0.550 -1.010 0.176
C7 1.369 -1.986 0.175
C8 0.952 -3.365 0.055
C9 -0.426 -3.475 -0.199
C10 -1.376 -2.395 0.063
C11 -2.799 -2.672 -0.020
Cl12 -3.538 -3.065 1.586
C13 -0.862 -1.173 0.116
H14 0.006 5.365 -0.007
H15 0.222 5.465 -1.837
H16 1.523 3.380 -1.732
H17 2.170 2.765 0.685
H18 0.836 3.406 1.332
H19 -0.435 1.552 0.166
H20 2.239 0.441 0.625
H21 2.386 -1.890 0.186
H22 1.478 -4.275 -0.142
H23 -0.955 -4.468 -0.175
H24 -3.220 -1.774 -0.415
H25 -3.079 -3.419 -0.672
H26 -1.500 -0.380 0.443

Relaxed:
Positions:
C1 0.407 4.870 -0.866
C2 1.046 3.703 -0.808
C3 1.195 2.881 0.439
C4 0.521 1.548 0.305
C5 1.164 0.377 0.377
C6 0.569 -0.958 0.241
C7 1.411 -2.070 0.181
C8 0.893 -3.354 0.039
C9 -0.477 -3.546 -0.041
C10 -1.337 -2.448 0.029
C11 -2.816 -2.648 -0.034
Cl12 -3.474 -3.155 1.562
C13 -0.813 -1.171 0.171
H14 -0.040 5.307 0.017
H15 0.320 5.420 -1.791
H16 1.482 3.286 -1.710
H17 2.254 2.725 0.658
H18 0.764 3.433 1.279
H19 -0.547 1.575 0.120
H20 2.237 0.390 0.542
H21 2.482 -1.924 0.239
H22 1.562 -4.201 -0.011
H23 -0.886 -4.542 -0.142
H24 -3.334 -1.733 -0.299
H25 -3.087 -3.435 -0.731
H26 -1.493 -0.332 0.238

NC(=O)CP:

1192 meV higher:
Positions:
N1 -0.283 -1.117 1.197
C2 -0.777 0.000 0.454
O3 -1.847 0.174 0.345
C4 0.373 0.950 0.108
P5 0.854 0.662 -1.731
H6 -0.941 -1.830 1.368
H7 0.679 -1.350 1.290
H8 1.274 0.751 0.651
H9 -0.105 1.936 0.238
H10 1.052 -0.672 -1.748
H11 -0.396 0.721 -2.192

Relaxed:
Positions:
N1 -0.264 -1.167 1.170
C2 -0.700 -0.056 0.515
O3 -1.877 0.141 0.282
C4 0.377 0.909 0.086
P5 0.844 0.731 -1.703
H6 -0.933 -1.887 1.371
H7 0.711 -1.368 1.271
H8 1.284 0.806 0.682
H9 -0.004 1.920 0.215
H10 1.035 -0.670 -1.693
H11 -0.475 0.641 -2.197

O=C(CS)/N=C/Cl:

140 meV higher:
Positions:
O1 0.282 0.144 -1.980
C2 0.385 0.165 -0.808
C3 0.652 1.426 0.033
S4 -0.714 1.710 1.233
N5 0.377 -1.014 0.062
C6 -0.595 -1.784 -0.189
Cl7 -0.752 -3.324 0.634
H8 0.685 2.271 -0.645
H9 1.588 1.303 0.543
H10 -0.419 0.715 2.025
H11 -1.406 -1.594 -0.839

Relaxed:
Positions:
O1 0.259 0.151 -1.979
C2 0.386 0.159 -0.782
C3 0.648 1.398 0.030
S4 -0.700 1.720 1.200
N5 0.362 -1.026 0.006
C6 -0.618 -1.789 -0.193
Cl7 -0.759 -3.287 0.633
H8 0.690 2.251 -0.641
H9 1.588 1.304 0.567
H10 -0.415 0.711 2.031
H11 -1.440 -1.590 -0.874